**Bond dissociation enthalpies, computed (isolated molecules, 298.15 K, ±0.03 eV)**

**CNC1CCCC1S(=O)(=O)Nc1cccnc1NC(=O)NC1CC1**

bond: radicals formed, bond dissociation enthalpy (eV)
C-H: CNC1CCCC1S(=O)(=O)Nc1[c]ccnc1NC(=O)NC1CC1 + [H] (hydrogen atom), 4.989
C-H: CNC1CCCC1S(=O)(=O)Nc1c[c]cnc1NC(=O)NC1CC1 + [H] (hydrogen atom), 4.981
C-N: CNC1CCCC1S(=O)(=O)Nc1[c]nccc1 + [NH]C(=O)NC1CC1, 4.852
C-H: CNC1CCCC1S(=O)(=O)Nc1cccnc1NC(=O)NC1[CH]C1 + [H] (hydrogen atom), 4.756
C-N: CNC1CCCC1S([NH])(=O)=O + O=C(Nc1[c]cccn1)NC1CC1, 4.741
C-H: CNC1CCCC1S(=O)(=O)Nc1cc[c]nc1NC(=O)NC1CC1 + [H] (hydrogen atom), 4.725
C-N: CNC1CCCC1S(=O)(=O)Nc1cccnc1NC([NH])=O + [CH]1CC1, 4.640
C-H: CNC1CCCC1S(=O)(=O)Nc1cccnc1NC(=O)N[C]1CC1 + [H] (hydrogen atom), 4.425
N-H: CNC1CCCC1S(=O)(=O)Nc1cccnc1NC(=O)[N]C1CC1 + [H] (hydrogen atom), 4.362
N-H: CNC1CCCC1S(=O)(=O)Nc1cccnc1[N]C(=O)NC1CC1 + [H] (hydrogen atom), 4.273
C-H: CNC1[CH]CCC1S(=O)(=O)Nc1cccnc1NC(=O)NC1CC1 + [H] (hydrogen atom), 4.204
C-H: CNC1C[CH]CC1S(=O)(=O)Nc1cccnc1NC(=O)NC1CC1 + [H] (hydrogen atom), 4.192
C-H: CNC1CC[CH]C1S(=O)(=O)Nc1cccnc1NC(=O)NC1CC1 + [H] (hydrogen atom), 4.182
C-N: CNC1CCCC1S(=O)(=O)Nc1cccnc1N[C]=O + [NH]C1CC1, 4.149
N-H: C[N]C1CCCC1S(=O)(=O)Nc1cccnc1NC(=O)NC1CC1 + [H] (hydrogen atom), 4.118
C-H: CNC1CCC[C]1S(=O)(=O)Nc1cccnc1NC(=O)NC1CC1 + [H] (hydrogen atom), 4.075
C-H: CN[C]1CCCC1S(=O)(=O)Nc1cccnc1NC(=O)NC1CC1 + [H] (hydrogen atom), 4.012
N-H: CNC1CCCC1S(=O)(=O)[N]c1cccnc1NC(=O)NC1CC1 + [H] (hydrogen atom), 3.964
C-H: [CH2]NC1CCCC1S(=O)(=O)Nc1cccnc1NC(=O)NC1CC1 + [H] (hydrogen atom), 3.963
C-N: CNC1CCCC1S(=O)(=O)Nc1cccnc1[NH] + O=[C]NC1CC1, 3.773
C-N: C[NH] + O=C(Nc1ncccc1NS(=O)(=O)C1[CH]CCC1)NC1CC1, 3.731
C-N: [CH3] (methyl radical) + [NH]C1CCCC1S(=O)(=O)Nc1cccnc1NC(=O)NC1CC1, 3.628
C-S: CNC1[CH]CCC1 + O=C(Nc1ncccc1N[S](=O)=O)NC1CC1, 3.425
N-S: CNC1CCCC1[S](=O)=O + [NH]c1cccnc1NC(=O)NC1CC1, 2.644

**CNC1CCCCC(NC)CC1**

C-H: CNC1[CH]CCCC(NC)CC1 + [H] (hydrogen atom), 4.172
C-H: CNC1C[CH]CCC(NC)CC1 + [H] (hydrogen atom), 4.133
C-H: CNC1[CH]CC(NC)CCCC1 + [H] (hydrogen atom), 4.130
N-H: C[N]C1CCCCC(NC)CC1 + [H] (hydrogen atom), 4.069
C-H: [CH2]NC1CCCCC(NC)CC1 + [H] (hydrogen atom), 4.034
C-H: CN[C]1CCCCC(NC)CC1 + [H] (hydrogen atom), 3.815
C-N: [CH3] (methyl radical) + CNC1CCCCC([NH])CC1, 3.532
C-N: C[NH] + CNC1CC[CH]CCCC1, 3.382